Bond lengths and angles, computed (isolated molecules, atoms numbered as in the SMILES, hydrogens last)

NCc1c[nH]cn1

| bond | length (Å) |
| --- | --- |
| N1-C2 | 1.462 |
| C2-C3 | 1.494 |
| C3:C4 | 1.367 |
| C4:N5 | 1.377 |
| N5:C6 | 1.358 |
| C6:N7 | 1.310 |
| N7:C3 | 1.380 |
| N1-H8 | 1.013 |
| N1-H9 | 1.013 |
| C2-H10 | 1.090 |
| C2-H11 | 1.090 |
| C4-H12 | 1.074 |
| N5-H13 | 1.003 |
| C6-H14 | 1.076 |

| angle | value (degrees) |
| --- | --- |
| N1-C2-C3 | 114.6 |
| C2-C3-C4 | 129.5 |
| C2-C3-N7 | 120.6 |
| C4-C3-N7 | 110.0 |
| C3-C4-N5 | 105.6 |
| C4-N5-C6 | 107.1 |
| N5-C6-N7 | 111.8 |
| C6-N7-C3 | 105.6 |

CC(C)c1ccc(C(C)(C)C)[nH]1

| bond | length (Å) |
| --- | --- |
| C1-C2 | 1.529 |
| C2-C3 | 1.529 |
| C2-C4 | 1.495 |
| C4:C5 | 1.372 |
| C5:C6 | 1.426 |
| C6:C7 | 1.374 |
| C7-C8 | 1.503 |
| C8-C9 | 1.525 |
| C8-C10 | 1.532 |
| C8-C11 | 1.533 |
| C7:N12 | 1.377 |
| N12:C4 | 1.375 |
| C1-H13 | 1.089 |
| C1-H14 | 1.092 |
| C1-H15 | 1.090 |
| C2-H16 | 1.092 |
| C3-H17 | 1.090 |
| C3-H18 | 1.089 |
| C3-H19 | 1.092 |
| C5-H20 | 1.077 |
| C6-H21 | 1.076 |
| C9-H22 | 1.090 |
| C9-H23 | 1.090 |
| C9-H24 | 1.090 |
| C10-H25 | 1.091 |
| C10-H26 | 1.090 |
| C10-H27 | 1.091 |
| C11-H28 | 1.091 |
| C11-H29 | 1.090 |
| C11-H30 | 1.091 |
| N12-H31 | 1.003 |

| angle | value (degrees) |
| --- | --- |
| C1-C2-C3 | 110.6 |
| C1-C2-C4 | 111.7 |
| C3-C2-C4 | 111.9 |
| C2-C4-C5 | 131.1 |
| C2-C4-N12 | 122.0 |
| C5-C4-N12 | 106.9 |
| C4-C5-C6 | 107.8 |
| C5-C6-C7 | 107.8 |
| C6-C7-C8 | 131.8 |
| C6-C7-N12 | 106.8 |
| C8-C7-N12 | 121.4 |
| C7-C8-C9 | 109.4 |
| C7-C8-C10 | 110.1 |
| C7-C8-C11 | 110.0 |

C/C=C/C=C/[S@@](C)=O

| bond | length (Å) |
| --- | --- |
| C1-C2 | 1.492 |
| C2=C3 | 1.340 |
| C3-C4 | 1.450 |
| C4=C5 | 1.337 |
| C5-S6 | 1.771 |
| S6-C7 | 1.800 |
| S6=O8 | 1.481 |
| C1-H9 | 1.091 |
| C1-H10 | 1.091 |
| C1-H11 | 1.088 |
| C2-H12 | 1.085 |
| C3-H13 | 1.085 |
| C4-H14 | 1.086 |
| C5-H15 | 1.084 |
| C7-H16 | 1.089 |
| C7-H17 | 1.087 |
| C7-H18 | 1.088 |

| angle | value (degrees) |
| --- | --- |
| C1-C2-C3 | 124.6 |
| C2-C3-C4 | 122.7 |
| C3-C4-C5 | 124.2 |
| C4-C5-S6 | 119.4 |
| C5-S6-C7 | 96.2 |
| C5-S6-O8 | 107.4 |
| C7-S6-O8 | 106.7 |

C/C=C/C=C\[S@@](C)=O

| bond | length (Å) |
| --- | --- |
| C1-C2 | 1.492 |
| C2=C3 | 1.340 |
| C3-C4 | 1.451 |
| C4=C5 | 1.341 |
| C5-S6 | 1.772 |
| S6-C7 | 1.798 |
| S6=O8 | 1.482 |
| C1-H9 | 1.090 |
| C1-H10 | 1.088 |
| C1-H11 | 1.091 |
| C2-H12 | 1.086 |
| C3-H13 | 1.084 |
| C4-H14 | 1.085 |
| C5-H15 | 1.084 |
| C7-H16 | 1.088 |
| C7-H17 | 1.088 |
| C7-H18 | 1.087 |

| angle | value (degrees) |
| --- | --- |
| C1-C2-C3 | 124.5 |
| C2-C3-C4 | 122.2 |
| C3-C4-C5 | 126.4 |
| C4-C5-S6 | 123.8 |
| C5-S6-C7 | 95.5 |
| C5-S6-O8 | 106.6 |
| C7-S6-O8 | 106.3 |

C/C=C\C=C/[S@@](C)=O

| bond | length (Å) |
| --- | --- |
| C1-C2 | 1.494 |
| C2=C3 | 1.343 |
| C3-C4 | 1.452 |
| C4=C5 | 1.342 |
| C5-S6 | 1.773 |
| S6-C7 | 1.798 |
| S6=O8 | 1.482 |
| C1-H9 | 1.090 |
| C1-H10 | 1.091 |
| C1-H11 | 1.086 |
| C2-H12 | 1.084 |
| C3-H13 | 1.082 |
| C4-H14 | 1.083 |
| C5-H15 | 1.084 |
| C7-H16 | 1.088 |
| C7-H17 | 1.087 |
| C7-H18 | 1.088 |

| angle | value (degrees) |
| --- | --- |
| C1-C2-C3 | 127.5 |
| C2-C3-C4 | 125.2 |
| C3-C4-C5 | 125.5 |
| C4-C5-S6 | 124.3 |
| C5-S6-C7 | 95.6 |
| C5-S6-O8 | 106.3 |
| C7-S6-O8 | 106.3 |

C/C=C\C=C\[S@@](C)=O

| bond | length (Å) |
| --- | --- |
| C1-C2 | 1.494 |
| C2=C3 | 1.343 |
| C3-C4 | 1.451 |
| C4=C5 | 1.338 |
| C5-S6 | 1.771 |
| S6-C7 | 1.800 |
| S6=O8 | 1.481 |
| C1-H9 | 1.090 |
| C1-H10 | 1.086 |
| C1-H11 | 1.091 |
| C2-H12 | 1.084 |
| C3-H13 | 1.084 |
| C4-H14 | 1.084 |
| C5-H15 | 1.084 |
| C7-H16 | 1.088 |
| C7-H17 | 1.089 |
| C7-H18 | 1.087 |

| angle | value (degrees) |
| --- | --- |
| C1-C2-C3 | 126.9 |
| C2-C3-C4 | 125.3 |
| C3-C4-C5 | 123.4 |
| C4-C5-S6 | 119.3 |
| C5-S6-C7 | 96.1 |
| C5-S6-O8 | 107.4 |
| C7-S6-O8 | 106.8 |